Enthalpies of isomers, calculated (gas phase, 298.15 K, machine-learned potential, ±0.2 kcal/mol)

C12H20N2O2

isomer,relative enthalpy (kcal/mol)
C=C(C#N)[C@@H]1CN(C)[C@H](OCC)C[C@@H]1OC,3.5
C=C(C#N)[C@@H]1CN(C)[C@@H](OCC)C[C@@H]1OC,3.0
C=C(C#N)[C@@H]1CN(C)[C@@H](OCC)C[C@H]1OC,2.0
C=C(C#N)[C@@H]1CN(C)[C@H](OCC)C[C@H]1OC,0.0

C12H12OS

isomer,relative enthalpy (kcal/mol)
C=C/C=C(\C(=O)c1cccs1)C1CC1,0.3
C=C/C=C(/C(=O)c1cccs1)C1CC1,0.0